Calculated proton affinities (isolated molecules, 298.15 K, machine-learned potential, ±0.5 kcal/mol)

**CCC(N)CC(=O)O**

| ion formed | atom | proton affinity (kcal/mol) |
| --- | --- | --- |
| CCC([NH3+])CC(=O)O | N | 225.9 |

**CSc1ccnc(F)n1**

| ion formed | atom | proton affinity (kcal/mol) |
| --- | --- | --- |
| CSc1cc[nH+]c(F)n1 | N | 213.6 |
| CSc1ccnc(F)[nH+]1 | N | 207.1 |
| C[SH+]c1ccnc(F)n1 | S | 184.8 |

**O=C(O)CC=CCl**

| ion formed | atom | proton affinity (kcal/mol) |
| --- | --- | --- |
| OC(=[OH+])CC=CCl | O | 194.0 |

**CS(=O)C=CCBr**

| ion formed | atom | proton affinity (kcal/mol) |
| --- | --- | --- |
| CS(=[OH+])C=CCBr | O | 211.5 |

**C=CCOC=CCCO**

| ion formed | atom | proton affinity (kcal/mol) |
| --- | --- | --- |
| C=CC[OH+]C=CCCO | O | 210.4 |

**CCSC1CCCC1O**

| ion formed | atom | proton affinity (kcal/mol) |
| --- | --- | --- |
| CC[SH+]C1CCCC1O | S | 210.1 |
| CCSC1CCCC1[OH2+] | O | 202.6 |